Bond dissociation enthalpy by substituent (calculated, gas phase, 298.15 K, from a machine-learned potential, ±2 kJ/mol)

substituent: molecule | product | bond dissociation enthalpy (kJ/mol)
formyl: O=Cc1cccc2ccc(Cl)cc12 | O=Cc1cccc2[c]cc(Cl)cc12 + [H] | 474
cyano: N#Cc1cccc2ccc(Cl)cc12 | N#Cc1cccc2[c]cc(Cl)cc12 + [H] | 476
nitro: O=[N+]([O-])c1cccc2ccc(Cl)cc12 | O=[N+]([O-])c1cccc2[c]cc(Cl)cc12 + [H] | 476
mercapto: Sc1cccc2ccc(Cl)cc12 | Sc1cccc2[c]cc(Cl)cc12 + [H] | 474
carbamoyl: NC(=O)c1cccc2ccc(Cl)cc12 | NC(=O)c1cccc2[c]cc(Cl)cc12 + [H] | 474

trifluoromethyl: C=C(C)c1cc(C(F)(F)F)on1 | C=C(C)c1[c]c(C(F)(F)F)on1 + [H] | 510
carbamoyl: C=C(C)c1cc(C(N)=O)on1 | C=C(C)c1[c]c(C(N)=O)on1 + [H] | 511
4-(trifluoromethyl)phenyl: C=C(C)c1cc(-c2ccc(C(F)(F)F)cc2)on1 | C=C(C)c1[c]c(-c2ccc(C(F)(F)F)cc2)on1 + [H] | 504
H: C=C(C)c1ccon1 | C=C(C)c1[c]con1 + [H] | 506
4-nitrophenyl: C=C(C)c1cc(-c2ccc([N+](=O)[O-])cc2)on1 | C=C(C)c1[c]c(-c2ccc([N+](=O)[O-])cc2)on1 + [H] | 504